Computed conformers (gas phase, atoms numbered as in the SMILES, hydrogens last, machine-learned potential, ±0.4 kJ/mol)

c1nsc2c1CNCS2

| conformer | shape | ΔE (kJ/mol) |
| --- | --- | --- |
| 1 | differs in other angles | 0.0 |
| 2 | differs in other angles | 15.2 |

c1nsc2c1N[C@@H](S[C@@H]1NCCCO1)CCCC2

| conformer | shape | ΔE (kJ/mol) |
| --- | --- | --- |
| 1 | N6-C7-S8-C9 -46°; C7-S8-C9-N10 92°; S8 on C9 equatorial; hydrogen bond N6-H···O14 2.15 Å | 0.0 |
| 2 | N6-C7-S8-C9 -58°; C7-S8-C9-N10 105°; S8 on C9 equatorial | 1.8 |
| 3 | N6-C7-S8-C9 -76°; C7-S8-C9-N10 -178°; S8 on C9 equatorial; hydrogen bond N6-H···O14 2.09 Å | 7.8 |
| 4 | N6-C7-S8-C9 -84°; C7-S8-C9-N10 54°; S8 on C9 equatorial | 14.2 |
| 5 | N6-C7-S8-C9 -58°; C7-S8-C9-N10 -155°; hydrogen bond N6-H···O14 2.23 Å | 14.8 |

c1nscc1O[C@@H]1S[C@@H]2OCN[C@@H]2[C@H]2CCCCN[C@@H]21

| conformer | shape | ΔE (kJ/mol) |
| --- | --- | --- |
| 1 | C4-C5-O6-C7 5°; C5-O6-C7-S8 -72° | 0.0 |
| 2 | C4-C5-O6-C7 -179°; C5-O6-C7-S8 -71° | 5.5 |
| 3 | C4-C5-O6-C7 -46°; C5-O6-C7-S8 -110° | 6.6 |
| 4 | C4-C5-O6-C7 98°; C5-O6-C7-S8 -64°; O6 on C7 axial; O10 on C9 axial; N12 on C13 equatorial; C15 on C14 equatorial; N19 on C20 equatorial | 8.3 |
| 5 | C4-C5-O6-C7 -41°; C5-O6-C7-S8 -114°; O6 on C7 axial; O10 on C9 axial; N12 on C13 equatorial; C15 on C14 equatorial; N19 on C20 equatorial | 15.6 |

c1nscc1O[C@@H]1S[C@@H]2OCN[C@H]2[C@@H]2CCCCN[C@@H]21

| conformer | shape | ΔE (kJ/mol) |
| --- | --- | --- |
| 1 | C4-C5-O6-C7 2°; C5-O6-C7-S8 -71° | 0.0 |
| 2 | C4-C5-O6-C7 -179°; C5-O6-C7-S8 -71° | 6.0 |
| 3 | C4-C5-O6-C7 -177°; C5-O6-C7-S8 -72° | 8.1 |

c1nscc1O[C@@H]1S[C@@H]2OCN[C@H]2[C@H]2CCCCN[C@H]21

| conformer | shape | ΔE (kJ/mol) |
| --- | --- | --- |
| 1 | C4-C5-O6-C7 11°; C5-O6-C7-S8 -79°; O6 on C7 equatorial; O10 on C9 equatorial; N12 on C13 equatorial; C15 on C14 axial; N19 on C20 equatorial | 0.0 |
| 2 | C4-C5-O6-C7 8°; C5-O6-C7-S8 -78°; O6 on C7 equatorial; O10 on C9 equatorial; N12 on C13 equatorial; C15 on C14 axial; N19 on C20 equatorial | 1.8 |
| 3 | C4-C5-O6-C7 108°; C5-O6-C7-S8 -89°; O6 on C7 equatorial; O10 on C9 equatorial; N12 on C13 equatorial; C15 on C14 axial; N19 on C20 equatorial | 8.5 |
| 4 | C4-C5-O6-C7 -44°; C5-O6-C7-S8 -113°; O6 on C7 equatorial; O10 on C9 equatorial; N12 on C13 equatorial; C15 on C14 axial; N19 on C20 equatorial | 8.6 |
| 5 | C4-C5-O6-C7 -66°; C5-O6-C7-S8 -64° | 9.7 |

c1nsnc1CCOCSc1nncc2cnncc12

| conformer | shape | ΔE (kJ/mol) |
| --- | --- | --- |
| 1 | N4-C5-C6-C7 -93°; C5-C6-C7-O8 -65°; C6-C7-O8-C9 159°; C7-O8-C9-S10 -71°; O8-C9-S10-C11 -66° | 0.0 |
| 2 | N4-C5-C6-C7 78°; C5-C6-C7-O8 63°; C6-C7-O8-C9 -135°; C7-O8-C9-S10 83°; O8-C9-S10-C11 -99° | 9.7 |
| 3 | N4-C5-C6-C7 -49°; C5-C6-C7-O8 -83°; C6-C7-O8-C9 79°; C7-O8-C9-S10 -168°; O8-C9-S10-C11 76° | 18.4 |
| 4 | N4-C5-C6-C7 -113°; C5-C6-C7-O8 -65°; C6-C7-O8-C9 -177°; C7-O8-C9-S10 -63°; O8-C9-S10-C11 -45° | 19.2 |
| 5 | N4-C5-C6-C7 83°; C5-C6-C7-O8 66°; C6-C7-O8-C9 -140°; C7-O8-C9-S10 81°; O8-C9-S10-C11 -164° | 19.8 |